Calculated positions (bohr), displacements from the relaxed shape (bohr), forces (hartree/bohr, ±0.00018) and work on the way back, half of force times distance (hartree), distorted molecules. Atoms in the order of the SMILES, hydrogens last

**C#C[C@@H]1C=C(N)C1**

atom	x (bohr)	y (bohr)	z (bohr)	dx (bohr)	dy (bohr)	dz (bohr)	Fx (hartree/bohr)	Fy (hartree/bohr)	Fz (hartree/bohr)	work (hartree)
C1	2.427	-0.067	-5.389	-0.014	0.005	-0.044	-0.0075	0.0133	0.0799	0.0017
C2	2.209	0.312	-3.106	0.051	-0.016	0.012	0.0016	-0.0022	-0.0404	0.0002
C3	1.775	0.818	-0.425	-0.014	0.017	0.004	0.0188	-0.0087	-0.0010	0.0002
C4	1.178	-1.514	1.186	0.015	-0.050	-0.041	-0.0408	0.0361	0.0117	0.0014
C5	-1.116	-0.502	1.940	-0.008	0.036	0.051	0.0231	-0.0205	-0.0149	0.0008
N6	-3.058	-1.185	3.575	-0.048	0.028	0.039	0.0189	-0.0059	-0.0012	0.0006
C7	-0.853	1.812	0.283	0.032	-0.023	-0.053	0.0016	0.0167	0.0426	0.0013
H8	2.648	-0.474	-7.255	-0.044	-0.047	0.047	0.0047	-0.0075	-0.0379	0.0008
H9	3.291	2.043	0.338	-0.026	0.055	0.058	-0.0058	-0.0069	-0.0046	0.0002
H10	2.201	-3.154	1.664	-0.016	-0.004	-0.012	0.0107	-0.0147	0.0030	0.0001
H11	-2.974	-3.020	4.152	0.017	0.016	0.070	-0.0038	0.0108	-0.0036	0.0001
H12	-4.777	-0.620	3.029	-0.029	0.026	0.019	-0.0053	-0.0006	-0.0010	-0.0001
H13	-2.149	1.935	-1.220	0.042	-0.060	0.026	-0.0156	0.0028	-0.0197	0.0007
H14	-0.822	3.612	1.404	0.023	0.014	0.003	-0.0007	-0.0126	-0.0129	0.0001

Sum of the work: 0.0081 hartree. Energy above the relaxed shape: 0.0081 hartree

**CO[C@@H]1NC(=O)[C@@H]1c1cccs1**

atom	x (bohr)	y (bohr)	z (bohr)	dx (bohr)	dy (bohr)	dz (bohr)	Fx (hartree/bohr)	Fy (hartree/bohr)	Fz (hartree/bohr)	work (hartree)
C1	-1.276	-1.129	-3.925	-0.005	0.037	0.195	-0.0621	0.0193	-0.1040	0.0096
O2	-2.489	0.599	-2.277	-0.009	0.091	0.137	0.0399	-0.0186	-0.0265	0.0028
C3	-3.152	-0.752	-0.021	0.145	-0.034	0.215	-0.0506	0.0231	-0.1441	0.0196
N4	-4.742	0.817	1.116	-0.041	-0.161	-0.246	-0.0220	0.0785	0.1678	0.0265
C5	-2.986	1.155	3.441	-0.039	0.062	0.174	-0.0212	-0.2122	-0.3161	0.0337
O6	-2.891	2.367	5.034	-0.073	0.060	-0.141	0.0124	0.1831	0.2502	0.0126
C7	-1.333	-1.110	1.765	-0.016	-0.150	-0.207	0.1124	-0.0360	0.1632	0.0151
C8	1.536	-0.556	1.514	0.173	-0.208	0.074	-0.0526	0.0067	-0.0337	0.0065
C9	2.298	1.794	0.702	-0.091	-0.134	-0.057	0.0932	-0.0139	0.0029	0.0034
C10	5.216	2.015	0.259	0.186	0.229	-0.043	-0.1457	-0.2065	0.0906	0.0391
C11	5.848	-0.608	0.836	-0.119	-0.012	0.193	0.1382	0.0460	-0.0606	0.0143
S12	3.866	-3.053	1.277	0.219	-0.390	-0.255	-0.0291	0.0555	0.0151	0.0159
H13	-0.901	-0.049	-6.004	-0.107	0.020	-0.219	-0.0092	-0.0293	0.0617	0.0066
H14	0.340	-1.957	-3.337	-0.111	-0.004	-0.034	0.0613	-0.0115	0.0284	0.0039
H15	-2.429	-2.985	-4.471	0.111	-0.279	0.184	0.0060	0.0414	0.0125	0.0043
H16	-4.186	-2.149	-0.840	0.098	0.319	-0.111	-0.0194	-0.0669	-0.0134	0.0109
H17	-6.115	2.139	1.015	0.134	0.116	0.008	-0.0030	-0.0126	-0.0304	0.0011
H18	-1.328	-2.957	3.059	0.176	-0.205	0.090	-0.0140	0.0340	-0.0340	0.0062
H19	1.404	3.538	0.594	0.123	-0.096	-0.005	-0.0349	0.0177	0.0011	0.0030
H20	6.200	3.267	-0.586	0.014	-0.109	-0.350	0.0704	0.0875	-0.0492	-0.0043
H21	8.149	-1.227	0.368	0.259	0.005	-0.084	-0.0700	0.0145	0.0185	0.0098

Sum of the work: 0.2406 hartree. Energy above the relaxed shape: 0.2460 hartree

**FC/C=C/OCc1ccco1**

atom	x (bohr)	y (bohr)	z (bohr)	dx (bohr)	dy (bohr)	dz (bohr)	Fx (hartree/bohr)	Fy (hartree/bohr)	Fz (hartree/bohr)	work (hartree)
F1	-0.811	4.263	-4.900	-0.053	0.028	-0.134	-0.0076	0.0042	0.0256	0.0015
C2	-2.161	4.780	-2.553	0.027	0.105	0.038	-0.0302	-0.0775	-0.0531	0.0055
C3	-1.639	2.794	-0.641	0.063	0.100	0.025	-0.0674	-0.0676	-0.0962	0.0067
C4	-0.505	3.267	1.403	-0.046	-0.027	-0.046	0.0558	0.0230	0.0803	0.0034
O5	0.163	1.753	3.354	0.052	-0.042	-0.082	-0.0072	-0.0103	-0.0016	-0.0001
C6	-0.726	-0.821	3.313	0.018	-0.070	-0.007	0.0320	0.0052	0.0226	0.0000
C7	0.623	-2.470	1.520	-0.042	-0.164	0.076	0.0226	0.0237	-0.0034	0.0025
C8	3.231	-2.636	1.077	0.075	0.094	0.054	-0.1170	-0.0821	-0.0822	0.0105
C9	3.358	-4.454	-1.142	0.064	-0.070	-0.030	-0.0462	0.0447	0.0375	0.0036
C10	0.788	-4.739	-1.692	-0.086	0.105	0.118	0.0792	-0.0584	-0.0706	0.0106
O11	-0.896	-3.688	-0.350	-0.134	-0.101	-0.072	0.0154	0.0515	0.0799	0.0065
H12	-4.173	4.738	-3.219	-0.016	0.045	-0.029	0.0176	0.0039	0.0120	0.0002
H13	-1.615	6.491	-1.977	0.063	-0.050	-0.092	0.0203	0.0687	0.0212	0.0021
H14	-2.402	0.766	-1.141	-0.054	-0.033	-0.079	0.0178	0.0437	0.0116	0.0017
H15	0.246	5.118	1.814	0.016	-0.072	0.040	-0.0011	0.0056	-0.0017	0.0002
H16	-2.664	-0.883	2.991	0.094	-0.069	0.119	-0.0369	0.0001	-0.0076	0.0022
H17	-0.376	-1.437	5.261	0.092	0.028	0.034	-0.0014	0.0010	-0.0051	0.0001
H18	4.648	-1.975	2.074	-0.051	-0.030	-0.013	0.0630	0.0349	0.0494	0.0025
H19	5.043	-5.110	-2.081	0.082	0.017	-0.079	-0.0071	-0.0026	-0.0023	0.0002
H20	-0.008	-5.854	-3.142	-0.040	0.112	0.133	-0.0016	-0.0119	-0.0165	0.0017

Sum of the work: 0.0616 hartree. Energy above the relaxed shape: 0.0606 hartree

**C=C[C@@H](OC/C=C\C(=O)OC)c1ccc(Cl)cc1**

atom	x (bohr)	y (bohr)	z (bohr)	dx (bohr)	dy (bohr)	dz (bohr)	Fx (hartree/bohr)	Fy (hartree/bohr)	Fz (hartree/bohr)	work (hartree)
C1	-1.434	5.179	1.829	0.042	0.019	0.023	-0.0234	0.0399	-0.0187	0.0003
C2	0.179	4.090	0.369	-0.039	0.029	0.063	0.0374	-0.0591	-0.0090	0.0019
C3	1.414	1.508	0.908	-0.104	-0.108	-0.028	0.0592	0.0535	0.0213	0.0063
O4	1.056	-0.277	-0.892	0.088	-0.009	-0.009	-0.0440	-0.0255	-0.0055	0.0018
C5	-1.598	-1.125	-0.665	-0.025	-0.019	0.077	0.0298	0.0390	-0.0792	0.0038
C6	-1.849	-3.124	-2.628	0.015	0.041	0.021	-0.0430	-0.0451	-0.0012	0.0013
C7	-3.953	-4.659	-3.038	-0.013	-0.115	0.028	0.0653	0.0674	0.0080	0.0042
C8	-6.204	-4.039	-1.675	0.084	0.121	-0.049	-0.0495	-0.0873	-0.0329	0.0066
O9	-6.706	-2.690	-0.007	-0.104	-0.098	-0.014	0.0138	0.0636	0.0465	0.0042
O10	-8.063	-5.785	-2.377	0.027	0.009	-0.025	-0.0008	0.0089	-0.0040	-0.0001
C11	-10.348	-5.434	-0.952	0.088	0.088	0.085	-0.0438	-0.0038	-0.0674	0.0050
C12	4.410	1.882	1.060	0.057	-0.078	0.014	-0.0229	0.0102	0.0052	0.0010
C13	5.433	3.613	2.817	0.066	-0.044	0.027	-0.0717	-0.0122	-0.0095	0.0022
C14	7.915	3.979	2.967	-0.042	-0.052	0.011	0.0678	0.0175	-0.0012	0.0019
C15	9.539	2.645	1.302	-0.003	-0.050	-0.043	-0.0223	0.0048	0.0226	0.0006
Cl16	12.706	3.220	1.549	-0.075	0.076	0.008	0.0092	-0.0019	-0.0041	0.0004
C17	8.509	0.873	-0.363	-0.066	-0.134	0.046	0.1134	0.0249	-0.0117	0.0057
C18	6.071	0.634	-0.583	0.097	-0.009	-0.035	-0.0882	0.0011	0.0265	0.0047
H19	-2.361	6.905	1.272	0.005	-0.023	-0.029	0.0020	0.0051	0.0024	0.0001
H20	-2.128	4.268	3.373	-0.116	-0.043	-0.214	-0.0161	-0.0220	0.0469	0.0036
H21	0.833	4.759	-1.345	0.088	-0.146	0.140	0.0078	0.0240	-0.0336	0.0038
H22	0.805	1.040	2.803	-0.044	0.065	0.009	-0.0044	-0.0154	0.0073	0.0004
H23	-2.793	0.582	-1.055	0.099	0.144	0.064	0.0041	-0.0193	0.0059	0.0010
H24	-1.873	-1.802	1.106	0.127	-0.007	-0.056	-0.0122	-0.0194	0.0562	0.0023
H25	-0.183	-3.739	-3.608	0.014	-0.207	0.168	0.0091	0.0082	-0.0038	0.0011
H26	-3.862	-5.980	-4.539	0.095	0.019	-0.041	-0.0074	-0.0133	-0.0047	0.0004
H27	-11.260	-3.540	-1.402	-0.024	0.122	-0.017	0.0162	-0.0219	0.0115	0.0016
H28	-9.997	-5.708	0.947	0.157	0.055	-0.036	0.0045	-0.0002	0.0404	0.0004
H29	-11.786	-6.922	-1.658	-0.128	0.066	0.120	0.0292	0.0215	0.0106	0.0005
H30	4.090	4.723	3.957	-0.029	0.017	-0.067	0.0099	-0.0069	-0.0034	0.0001
H31	8.698	5.455	4.239	-0.049	0.117	-0.071	-0.0038	-0.0160	-0.0103	0.0005
H32	9.808	0.020	-1.762	-0.032	0.030	-0.119	-0.0089	0.0004	0.0135	0.0007
H33	5.349	-0.664	-1.856	0.149	0.011	0.040	-0.0161	-0.0206	-0.0246	0.0018

Sum of the work: 0.0698 hartree. Energy above the relaxed shape: 0.0698 hartree